# Conformers, computed (isolated molecules, atoms numbered as in the SMILES, hydrogens last, machine-learned potential, ±0.4 kJ/mol)

## C[S@](=O)[C@H](F)CCCO

| conformer | shape | energy above the lowest (kJ/mol) |
| --- | --- | --- |
| 1 | C1-S2-C4-F5 -62°; S2-C4-C6-C7 -60°; C4-C6-C7-C8 -61°; C6-C7-C8-O9 61°; C7-C8-O9-H20 43°; hydrogen bond O9-H···O3 1.90 Å | 0.00 |
| 2 | C1-S2-C4-F5 -72°; S2-C4-C6-C7 -117°; C4-C6-C7-C8 71°; C6-C7-C8-O9 -64°; C7-C8-O9-H20 93°; hydrogen bond O9-H···O3 1.81 Å | 1.92 |
| 3 | C1-S2-C4-F5 -66°; S2-C4-C6-C7 -115°; C4-C6-C7-C8 65°; C6-C7-C8-O9 58°; C7-C8-O9-H20 -90°; hydrogen bond O9-H···O3 1.92 Å | 6.16 |
| 4 | C1-S2-C4-F5 -56°; S2-C4-C6-C7 -64°; C4-C6-C7-C8 -52°; C6-C7-C8-O9 -49°; C7-C8-O9-H20 -177° | 15.06 |

## COC(=O)c1cccc(/C=C/c2ccco2)c1

| conformer | shape | energy above the lowest (kJ/mol) |
| --- | --- | --- |
| 1 | C1-O2-C3-O4 0°; O2-C3-C5-C6 -2°; C8-C9-C10-C11 176°; C10-C11-C12-C13 179° | 0.00 |
| 2 | C1-O2-C3-O4 0°; O2-C3-C5-C6 -179°; C8-C9-C10-C11 180°; C10-C11-C12-C13 180° | 0.50 |
| 3 | C1-O2-C3-O4 0°; O2-C3-C5-C6 180°; C8-C9-C10-C11 -3°; C10-C11-C12-C13 179° | 0.89 |
| 4 | C1-O2-C3-O4 0°; O2-C3-C5-C6 0°; C8-C9-C10-C11 -3°; C10-C11-C12-C13 179° | 0.92 |

## NC(=O)N1CC[C@H]2C[C@H](C(=O)Nc3ccccn3)[C@H]21

| conformer | shape | energy above the lowest (kJ/mol) |
| --- | --- | --- |
| 1 | H20-N1-C2-O3 -16°; N1-C2-N4-C5 24°; C8-C9-C10-O11 12°; C9-C10-N12-C13 -179°; C10-N12-C13-C14 0°; hydrogen bond N12-H···O3 2.03 Å | 0.00 |
| 2 | H20-N1-C2-O3 163°; N1-C2-N4-C5 24°; C8-C9-C10-O11 11°; C9-C10-N12-C13 179°; C10-N12-C13-C14 2°; hydrogen bond N12-H···O3 2.06 Å | 2.46 |
| 3 | H20-N1-C2-O3 146°; N1-C2-N4-C5 -167°; C8-C9-C10-O11 -2°; C9-C10-N12-C13 173°; C10-N12-C13-C14 8° | 6.62 |
| 4 | H20-N1-C2-O3 162°; N1-C2-N4-C5 2°; C8-C9-C10-O11 26°; C9-C10-N12-C13 -178°; C10-N12-C13-C14 2°; hydrogen bond N12-H···O3 1.90 Å | 7.26 |
| 5 | H20-N1-C2-O3 -153°; N1-C2-N4-C5 -163°; C8-C9-C10-O11 -147°; C9-C10-N12-C13 178°; C10-N12-C13-C14 -1°; hydrogen bond N1-H···O11 2.09 Å | 7.28 |

## NC(=O)N1CC[C@H]2C[C@@H](C(=O)Nc3ccccn3)[C@H]21

| conformer | shape | energy above the lowest (kJ/mol) |
| --- | --- | --- |
| 1 | H20-N1-C2-O3 -143°; N1-C2-N4-C5 175°; C8-C9-C10-O11 163°; C9-C10-N12-C13 179°; C10-N12-C13-C14 -2°; hydrogen bond N1-H···O11 2.02 Å | 0.00 |
| 2 | H20-N1-C2-O3 -143°; N1-C2-N4-C5 176°; C8-C9-C10-O11 160°; C9-C10-N12-C13 -179°; C10-N12-C13-C14 -2°; hydrogen bond N1-H···O11 2.02 Å | 0.01 |
| 3 | H20-N1-C2-O3 151°; N1-C2-N4-C5 3°; C8-C9-C10-O11 -9°; C9-C10-N12-C13 -178°; C10-N12-C13-C14 -7°; hydrogen bond N12-H···O3 2.24 Å | 0.48 |
| 4 | H20-N1-C2-O3 15°; N1-C2-N4-C5 4°; C8-C9-C10-O11 -11°; C9-C10-N12-C13 -177°; C10-N12-C13-C14 -10°; hydrogen bond N12-H···O3 2.19 Å | 0.54 |
| 5 | H20-N1-C2-O3 -13°; N1-C2-N4-C5 -1°; C8-C9-C10-O11 -6°; C9-C10-N12-C13 -178°; C10-N12-C13-C14 -6°; hydrogen bond N12-H···O3 2.09 Å | 2.00 |

## NC(=O)N1CC[C@H]2C[C@@H](C(=O)Nc3ccccn3)[C@@H]21

| conformer | shape | energy above the lowest (kJ/mol) |
| --- | --- | --- |
| 1 | H20-N1-C2-O3 -16°; N1-C2-N4-C5 23°; C8-C9-C10-O11 -39°; C9-C10-N12-C13 178°; C10-N12-C13-C14 -1°; hydrogen bond N12-H···O3 1.91 Å | 0.00 |
| 2 | H20-N1-C2-O3 7°; N1-C2-N4-C5 -158°; C8-C9-C10-O11 142°; C9-C10-N12-C13 -177°; C10-N12-C13-C14 -2°; hydrogen bond N1-H···O11 1.96 Å | 1.19 |
| 3 | H20-N1-C2-O3 -15°; N1-C2-N4-C5 171°; C8-C9-C10-O11 22°; C9-C10-N12-C13 -175°; C10-N12-C13-C14 -7° | 15.19 |
| 4 | H20-N1-C2-O3 -140°; N1-C2-N4-C5 174°; C8-C9-C10-O11 14°; C9-C10-N12-C13 -172°; C10-N12-C13-C14 -14° | 15.21 |

## Fc1c(/C=C/c2cccc3c2CNCC3)n[nH]c1C(F)(F)F

| conformer | shape | energy above the lowest (kJ/mol) |
| --- | --- | --- |
| 1 | C2-C3-C4-C5 1°; C4-C5-C6-C7 30°; N17-C18-C19-F20 -114° | 0.00 |
| 2 | C2-C3-C4-C5 -176°; C4-C5-C6-C7 29°; N17-C18-C19-F20 6° | 2.84 |
| 3 | C2-C3-C4-C5 178°; C4-C5-C6-C7 27°; N17-C18-C19-F20 -12° | 3.33 |
| 4 | C2-C3-C4-C5 175°; C4-C5-C6-C7 -31°; N17-C18-C19-F20 -14° | 3.51 |
| 5 | C2-C3-C4-C5 -4°; C4-C5-C6-C7 151°; N17-C18-C19-F20 -135° | 6.10 |